Binding of pairs of molecules (calculated, gas phase, best geometry found, against the relaxed molecules far apart, ±0.4 kJ/mol)

| pair | energy gained on contact (kJ/mol) | closest contact |
| --- | --- | --- |
| FC1C=CC=C1 with CS | 14 | F···H 2.74 Å |
| C=CC(=C)CC with NC=O | 18 | C···H 2.44 Å |
| [C-]#[N+]CO with c1ccsc1 | 27 | H···C 2.43 Å |